Bonds broken and formed (computed, isolated molecules, 298.15 K, bond dissociation enthalpies in kcal/mol, ±0.6 kcal/mol)

CN(C)c1ccc2cccc(C(=O)O)c2c1 + ClCl → CN(C)c1ccc2cccc(Cl)c2c1 + O=C(O)Cl: ΔH -18.2 kcal/mol
  broken: C-C in CN(C)c1ccc2cccc(C(=O)O)c2c1 105.6, Cl-Cl in ClCl 57.8
  formed: C-Cl in CN(C)c1ccc2cccc(Cl)c2c1 97.5, C-Cl in O=C(O)Cl 84.1

CN(C)c1ccc2cccc(N)c2c1 + Cl → NCl + CN(C)c1ccc2ccccc2c1: ΔH 32.6 kcal/mol
  broken: N-C in CN(C)c1ccc2cccc(N)c2c1 103.6, Cl-H in Cl 103.0
  formed: N-Cl in NCl 61.3, C-H in CN(C)c1ccc2ccccc2c1 112.7